Proton affinities, computed (isolated molecules, 298.15 K, machine-learned potential, ±0.02 eV):

CC#CC(=O)C(=O)CC

ion formed,atom,proton affinity (eV)
CC#CC(=[OH+])C(=O)CC,O,8.610
CC#CC(=O)C(=[OH+])CC,O,8.505

NCC(=O)NCC1CO1

ion formed,atom,proton affinity (eV)
[NH3+]CC(=O)NCC1CO1,N,9.699
NCC(=[OH+])NCC1CO1,O,9.691